Calculated isomers of C7H13NO (gas phase, 298.15 K, from a machine-learned potential, ±0.8 kJ/mol)

{"isomer": "CN(C)[C@@H]1CC[C@H]1C=O", "delta_h_relative_to_the_lowest_isomer_listed_kj_per_mol": 0}
{"isomer": "CN(C)[C@@H]1CC[C@@H]1C=O", "delta_h_relative_to_the_lowest_isomer_listed_kj_per_mol": 3}